# Effects of one substituent (calculated, isolated molecules, 298.15 K, machine-learned potential, ±2 kJ/mol)

## Bond dissociation enthalpy

| substituent | molecule | product | bond dissociation enthalpy (kJ/mol) |
| --- | --- | --- | --- |
| carbamoyl | NC(=O)c1cccc(NC[N+](=O)[O-])c1 | NC(=O)c1[c]c(NC[N+](=O)[O-])ccc1 + [H] | 464 |
| dimethylamino | CN(C)c1cccc(NC[N+](=O)[O-])c1 | CN(C)c1[c]c(NC[N+](=O)[O-])ccc1 + [H] | 465 |
| isopropyl | CC(C)c1cccc(NC[N+](=O)[O-])c1 | CC(C)c1[c]c(NC[N+](=O)[O-])ccc1 + [H] | 468 |
| benzyl | O=[N+]([O-])CNc1cccc(Cc2ccccc2)c1 | O=[N+]([O-])CNc1[c]c(Cc2ccccc2)ccc1 + [H] | 468 |
| methylthio | CSc1cccc(NC[N+](=O)[O-])c1 | CSc1[c]c(NC[N+](=O)[O-])ccc1 + [H] | 468 |
| acetyl | CC(=O)c1cccc(NC[N+](=O)[O-])c1 | CC(=O)c1[c]c(NC[N+](=O)[O-])ccc1 + [H] | 468 |
| ethyl | CCc1cccc(NC[N+](=O)[O-])c1 | CCc1[c]c(NC[N+](=O)[O-])ccc1 + [H] | 470 |
| phenyl | O=[N+]([O-])CNc1cccc(-c2ccccc2)c1 | O=[N+]([O-])CNc1[c]c(-c2ccccc2)ccc1 + [H] | 470 |
| methoxy | COc1cccc(NC[N+](=O)[O-])c1 | COc1[c]c(NC[N+](=O)[O-])ccc1 + [H] | 471 |
| mercapto | O=[N+]([O-])CNc1cccc(S)c1 | O=[N+]([O-])CNc1[c]c(S)ccc1 + [H] | 471 |
| aminomethyl | NCc1cccc(NC[N+](=O)[O-])c1 | NCc1[c]c(NC[N+](=O)[O-])ccc1 + [H] | 472 |
| hydroxymethyl | O=[N+]([O-])CNc1cccc(CO)c1 | O=[N+]([O-])CNc1[c]c(CO)ccc1 + [H] | 474 |
| amino | Nc1cccc(NC[N+](=O)[O-])c1 | Nc1[c]c(NC[N+](=O)[O-])ccc1 + [H] | 474 |
| hydroxy | O=[N+]([O-])CNc1cccc(O)c1 | O=[N+]([O-])CNc1[c]c(O)ccc1 + [H] | 476 |
| carboxy | O=C(O)c1cccc(NC[N+](=O)[O-])c1 | O=C(O)c1[c]c(NC[N+](=O)[O-])ccc1 + [H] | 476 |
| ethynyl | C#Cc1cccc(NC[N+](=O)[O-])c1 | C#Cc1[c]c(NC[N+](=O)[O-])ccc1 + [H] | 476 |
| cyano | N#Cc1cccc(NC[N+](=O)[O-])c1 | N#Cc1[c]c(NC[N+](=O)[O-])ccc1 + [H] | 479 |
| formyl | O=Cc1cccc(NC[N+](=O)[O-])c1 | O=Cc1[c]c(NC[N+](=O)[O-])ccc1 + [H] | 480 |
| fluoro | O=[N+]([O-])CNc1cccc(F)c1 | O=[N+]([O-])CNc1[c]c(F)ccc1 + [H] | 483 |
| nitro | O=[N+]([O-])CNc1cccc([N+](=O)[O-])c1 | O=[N+]([O-])CNc1[c]c([N+](=O)[O-])ccc1 + [H] | 483 |

| substituent | molecule | product | bond dissociation enthalpy (kJ/mol) |
| --- | --- | --- | --- |
| methylthio | CSc1ccnc(C(C)(C)C)c1 | CSc1c[c]nc(C(C)(C)C)c1 + [H] | 444 |
| methoxy | COc1ccnc(C(C)(C)C)c1 | COc1c[c]nc(C(C)(C)C)c1 + [H] | 444 |
| benzyl | CC(C)(C)c1cc(Cc2ccccc2)ccn1 | CC(C)(C)c1cc(Cc2ccccc2)c[c]n1 + [H] | 445 |
| isopropyl | CC(C)c1ccnc(C(C)(C)C)c1 | CC(C)c1c[c]nc(C(C)(C)C)c1 + [H] | 445 |
| cyclopropyl | CC(C)(C)c1cc(C2CC2)ccn1 | CC(C)(C)c1cc(C2CC2)c[c]n1 + [H] | 445 |
| aminomethyl | CC(C)(C)c1cc(CN)ccn1 | CC(C)(C)c1cc(CN)c[c]n1 + [H] | 445 |
| methyl | Cc1ccnc(C(C)(C)C)c1 | Cc1c[c]nc(C(C)(C)C)c1 + [H] | 445 |
| amino | CC(C)(C)c1cc(N)ccn1 | CC(C)(C)c1cc(N)c[c]n1 + [H] | 446 |
| hydroxy | CC(C)(C)c1cc(O)ccn1 | CC(C)(C)c1cc(O)c[c]n1 + [H] | 446 |
| phenyl | CC(C)(C)c1cc(-c2ccccc2)ccn1 | CC(C)(C)c1cc(-c2ccccc2)c[c]n1 + [H] | 446 |
| bromo | CC(C)(C)c1cc(Br)ccn1 | CC(C)(C)c1cc(Br)c[c]n1 + [H] | 446 |
| carbamoyl | CC(C)(C)c1cc(C(N)=O)ccn1 | CC(C)(C)c1cc(C(N)=O)c[c]n1 + [H] | 446 |
| acetamido | CC(=O)Nc1ccnc(C(C)(C)C)c1 | CC(=O)Nc1c[c]nc(C(C)(C)C)c1 + [H] | 446 |
| acetyl | CC(=O)c1ccnc(C(C)(C)C)c1 | CC(=O)c1c[c]nc(C(C)(C)C)c1 + [H] | 446 |
| formyl | CC(C)(C)c1cc(C=O)ccn1 | CC(C)(C)c1cc(C=O)c[c]n1 + [H] | 447 |
| hydroxymethyl | CC(C)(C)c1cc(CO)ccn1 | CC(C)(C)c1cc(CO)c[c]n1 + [H] | 447 |
| methoxycarbonyl | COC(=O)c1ccnc(C(C)(C)C)c1 | COC(=O)c1c[c]nc(C(C)(C)C)c1 + [H] | 447 |
| fluoro | CC(C)(C)c1cc(F)ccn1 | CC(C)(C)c1cc(F)c[c]n1 + [H] | 448 |
| trifluoromethyl | CC(C)(C)c1cc(C(F)(F)F)ccn1 | CC(C)(C)c1cc(C(F)(F)F)c[c]n1 + [H] | 448 |
| nitro | CC(C)(C)c1cc([N+](=O)[O-])ccn1 | CC(C)(C)c1cc([N+](=O)[O-])c[c]n1 + [H] | 450 |

## Hydrolysis of the C(=O)-O bond with O

| substituent | molecule | product | reaction enthalpy (kJ/mol) |
| --- | --- | --- | --- |
| carbamoyl | NC(=O)C(O)C(=O)OCc1ccccc1 | NC(=O)C(O)C(=O)O + OCc1ccccc1 | 4 |
| acetamido | CC(=O)NC(O)C(=O)OCc1ccccc1 | CC(=O)NC(O)C(=O)O + OCc1ccccc1 | 6 |
| carboxy | O=C(O)C(O)C(=O)OCc1ccccc1 | O=C(O)C(O)C(=O)O + OCc1ccccc1 | 11 |
| acetyl | CC(=O)C(O)C(=O)OCc1ccccc1 | CC(=O)C(O)C(=O)O + OCc1ccccc1 | 13 |
| aminomethyl | NCC(O)C(=O)OCc1ccccc1 | NCC(O)C(=O)O + OCc1ccccc1 | 13 |
| dimethylamino | CN(C)C(O)C(=O)OCc1ccccc1 | CN(C)C(O)C(=O)O + OCc1ccccc1 | 16 |
| methylthio | CSC(O)C(=O)OCc1ccccc1 | CSC(O)C(=O)O + OCc1ccccc1 | 20 |
| cyclopropyl | O=C(OCc1ccccc1)C(O)C1CC1 | O=C(O)C(O)C1CC1 + OCc1ccccc1 | 20 |
| mercapto | O=C(OCc1ccccc1)C(O)S | O=C(O)C(O)S + OCc1ccccc1 | 20 |
| methoxy | COC(O)C(=O)OCc1ccccc1 | COC(O)C(=O)O + OCc1ccccc1 | 20 |
| hydroxymethyl | O=C(OCc1ccccc1)C(O)CO | O=C(O)C(O)CO + OCc1ccccc1 | 21 |
| fluoro | O=C(OCc1ccccc1)C(O)F | O=C(O)C(O)F + OCc1ccccc1 | 22 |
| ethynyl | C#CC(O)C(=O)OCc1ccccc1 | C#CC(O)C(=O)O + OCc1ccccc1 | 22 |
| hydroxy | O=C(OCc1ccccc1)C(O)O | O=C(O)C(O)O + OCc1ccccc1 | 23 |
| chloro | O=C(OCc1ccccc1)C(O)Cl | O=C(O)C(O)Cl + OCc1ccccc1 | 23 |
| ethyl | CCC(O)C(=O)OCc1ccccc1 | CCC(O)C(=O)O + OCc1ccccc1 | 23 |
| isopropyl | CC(C)C(O)C(=O)OCc1ccccc1 | CC(C)C(O)C(=O)O + OCc1ccccc1 | 24 |
| cyano | N#CC(O)C(=O)OCc1ccccc1 | N#CC(O)C(=O)O + OCc1ccccc1 | 25 |
| tert-butyl | CC(C)(C)C(O)C(=O)OCc1ccccc1 | CC(C)(C)C(O)C(=O)O + OCc1ccccc1 | 25 |
| nitro | O=C(OCc1ccccc1)C(O)[N+](=O)[O-] | O=C(O)C(O)[N+](=O)[O-] + OCc1ccccc1 | 26 |